**Calculated enthalpies of isomers (isolated molecules, 298.15 K)**

C8H11BrN2O4S (±0.3 kcal/mol):

isomer: enthalpy above the lowest of these (kcal/mol)
CCO[C@@H]1c2nnsc2OC[C@@H](O)[C@]1(O)Br: 0.0
CCO[C@@H]1c2nnsc2OC[C@H](O)[C@@]1(O)Br: 1.0
CCO[C@@H]1c2nnsc2OC[C@@H](O)[C@@]1(O)Br: 1.3
CCO[C@@H]1c2nnsc2OC[C@H](O)[C@]1(O)Br: 1.7

C10H16OS (±0.5 kcal/mol):

C1CC[C@@]23OCC[C@@H]2SC[C@H]3C1: 0.0
C[C@@H]1CS[C@@H]2[C@H]1CCC[C@H]2C=O: 2.5
C1CC[C@@]23SCO[C@@H]2CC[C@H]3C1: 5.4
CC(C)(C)c1ccc(CCO)s1: 6.5
CC(C)[C@@H](CO)Cc1cccs1: 11.9
C1C[C@@H]2CCSC[C@H]2[C@@H]2O[C@@H]2C1: 27.2
C1C[C@@H]2CC[C@@]23SCOC[C@@H]3C1: 27.2
C=C(C)CSC(=O)CC1CCC1: 30.5
C=CCCSC(=O)CC1CCC1: 34.3
C=C[C@@H](C[C@H](C=C)C(C)=O)SC: 34.4
C=C[C@@H](S/C=C/COC)C(=C)C: 61.9
C=C[C@@H](S/C=C/C(C)C)[C@@H]1CO1: 62.7

C9H13N5OS (±0.7 kcal/mol):

CSc1cc(O[C@@H](C)NC#N)cc(NN)n1: 0.0
Cc1cc2c(nn1)[C@@H](SCNN)[C@@]2(N)C=O: 49.1

C20H32N2O2 (±1 kcal/mol):

O=C(N[C@@H]1OC[C@@H]2CCC[C@@H]21)N1CC[C@@]23CCCC[C@@H]2CC[C@@H]3C1: 0.0
CC(C)[C@@H](N[C@@H]1CCCC[C@@H]1C(=O)OC1CCCC1)c1ccc[nH]1: 3.7
CC(C)(C)[C@@H](O)Cc1ccc(NN)cc1C[C@@]12CCC[C@@H]1CCO2: 31.4

C11H18N4O2S (±0.3 kcal/mol):

O=C(Nc1csnn1)N[C@@H]1CCCCC[C@@H](O)C1: 0.0
O=C(Nc1csnn1)N[C@@H]1CCCCC[C@H](O)C1: 0.8

C14H28NO2PS (±0.3 kcal/mol):

CP(C)[C@@H]1CCCCC[C@H]2CNC[C@@H](S(C)(=O)=O)[C@H]21: 0.0
CP(C)[C@@H]1CCCCC[C@H]2CNC[C@@H](S(C)(=O)=O)[C@@H]21: 0.6
CP(C)[C@@H]1CCCCC[C@@H]2CNC[C@@H](S(C)(=O)=O)[C@@H]21: 1.5
CP(C)[C@@H]1CCCCC[C@@H]2CNC[C@H](S(C)(=O)=O)[C@@H]21: 3.5